A distorted molecule: calculated positions (Å) and forces (kJ/mol/Å, ±0.9); atoms in the order of the SMILES, hydrogens last

O=C(O)Cc1ccno1

Energy above the relaxed shape: 560.4 kJ/mol

14
positions, forces
O -1.544 -1.158 -0.684 265.4 -283.9 151.3
C -0.541 -1.681 -0.172 -390.8 -315.5 -103.4
O -0.165 -3.120 0.071 595.9 774.8 99.1
C 0.605 -1.047 0.229 640.5 697.1 -299.8
C 0.397 0.555 -0.018 172.3 -484.4 677.4
C -0.129 1.499 -0.685 4.1 56.3 -24.1
C -0.231 2.585 0.220 -379.0 419.6 -1196.8
N 0.137 2.489 1.292 450.9 -170.0 1406.2
O 0.571 1.258 1.633 -69.9 -103.1 -397.7
H -0.865 -3.547 -0.086 -833.7 -554.0 -193.2
H 1.326 -1.203 1.093 -158.2 -29.0 -107.2
H 1.311 -1.107 -0.832 -137.7 -69.0 268.0
H -0.250 1.469 -1.705 -73.2 24.6 -191.7
H -0.365 3.612 -0.039 -86.9 36.5 -88.1